Electron affinities of radicals (computed, isolated molecules, 298.15 K, from a machine-learned potential, ±0.6 kcal/mol):

| radical | anion | electron affinity (kcal/mol) |
| --- | --- | --- |
| [CH2]C(=O)Oc1cccc(CCCC)c1 | [CH2-]C(=O)Oc1cccc(CCCC)c1 | 50.8 |